Acidities, computed (gas phase, 298.15 K, from a machine-learned potential, ±2 kJ/mol)

**CS(=O)(=O)CN=CCc1ccccc1**

| ion formed | atom | deprotonation enthalpy (kJ/mol) |
| --- | --- | --- |
| CS(=O)(=O)[CH-]N=CCc1ccccc1 | C | 1486.2 |
| [CH2-]S(=O)(=O)CN=CCc1ccccc1 | C | 1525.6 |

**CN(C)c1nc(Br)cc(S(C)(=O)=O)n1**

| ion formed | atom | deprotonation enthalpy (kJ/mol) |
| --- | --- | --- |
| [CH2-]S(=O)(=O)c1cc(Br)nc(N(C)C)n1 | C | 1487.6 |

**N#CCC(N)CC(F)(F)F**

| ion formed | atom | deprotonation enthalpy (kJ/mol) |
| --- | --- | --- |
| N#C[CH-]C(N)CC(F)(F)F | C | 1518.7 |
| N#CCC([NH-])CC(F)(F)F | N | 1563.9 |